**Reaction enthalpies from bond strengths (computed, gas phase, 298.15 K, bond dissociation enthalpies in kcal/mol, machine-learned potential, ±0.6 kcal/mol)**

N#Cc1ccc(C2=NOCC2)cc1 + S → SC1=NOCC1 + N#Cc1ccccc1: ΔH 9.0 kcal/mol
  broken: C-C in N#Cc1ccc(C2=NOCC2)cc1 121.0, S-H in S 90.9
  formed: C-S in SC1=NOCC1 89.7, C-H in N#Cc1ccccc1 113.2

Nc1ccc(C2=NOCC2)cc1 + ClCl → Nc1ccc(C2=NOCC2)cc1Cl + Cl: ΔH -30.4 kcal/mol
  broken: C-H in Nc1ccc(C2=NOCC2)cc1 113.3, Cl-Cl in ClCl 57.8
  formed: C-Cl in Nc1ccc(C2=NOCC2)cc1Cl 98.5, H-Cl in Cl 103.0